Geometry of O=C(N[C@@H]1C[C@@H]2CCCC[C@@H]2CN1)[C@H]1CCCOC1, C15H26N2O2 (calculated, isolated molecules, Å, at the energy minimum):

Rotational constants (GHz): 0.922, 0.176, 0.163

45
O=C(N[C@@H]1C[C@@H]2CCCC[C@@H]2CN1)[C@H]1CCCOC1
O -2.067 -1.208 -1.951
C -2.163 -1.105 -0.735
N -1.131 -0.701 0.041
C 0.132 -0.309 -0.537
C 1.178 -0.167 0.563
C 2.343 0.746 0.140
C 2.231 2.158 0.714
C 3.436 3.003 0.315
C 3.583 3.066 -1.202
C 3.650 1.667 -1.811
C 2.475 0.783 -1.386
C 1.168 1.234 -2.063
N -0.004 0.971 -1.220
C -3.463 -1.456 -0.024
C -3.525 -2.961 0.275
C -2.646 -3.318 1.470
C -2.977 -2.417 2.646
O -2.831 -1.042 2.306
C -3.719 -0.674 1.260
H -1.288 -0.591 1.031
H 0.417 -1.101 -1.243
H 1.539 -1.159 0.837
H 0.695 0.262 1.445
H 3.272 0.318 0.531
H 1.307 2.618 0.354
H 2.155 2.099 1.802
H 4.341 2.561 0.745
H 3.348 4.009 0.727
H 4.478 3.627 -1.475
H 2.734 3.614 -1.618
H 4.580 1.188 -1.490
H 3.689 1.729 -2.901
H 2.686 -0.238 -1.717
H 1.094 0.724 -3.032
H 1.196 2.305 -2.265
H -0.821 0.910 -1.815
H -4.246 -1.208 -0.742
H -3.239 -3.525 -0.612
H -4.562 -3.219 0.505
H -1.592 -3.198 1.214
H -2.798 -4.359 1.758
H -2.311 -2.590 3.488
H -4.008 -2.592 2.977
H -4.752 -0.851 1.583
H -3.583 0.395 1.109